# Isomers of C9H17N (calculated, isolated molecules, 298.15 K, ±0.2 kcal/mol)

| isomer | relative enthalpy (kcal/mol) |
| --- | --- |
| C1CNC[C@@H]2CCC[C@@H]2C1 | 0.0 |
| C1CNC[C@@H]2CCC[C@H]2C1 | 1.2 |